**Geometry of CCCC(=O)N(C[C@H]1C[C@@H]2OCN[C@H]12)c1nc(C(F)(F)F)ns1, C13H17F3N4O2S, computed (gas phase, Å, at the energy minimum)**

40
C13H17F3N4O2S
C -3.964 -0.356 3.260
C -2.837 0.614 2.939
C -2.295 0.384 1.538
C -1.189 1.348 1.192
O -0.892 2.289 1.907
N -0.517 1.160 -0.002
C -0.769 0.030 -0.906
C 0.015 -1.217 -0.546
C -0.135 -2.377 -1.566
C 1.398 -2.411 -1.760
O 2.075 -3.469 -1.114
C 2.159 -3.102 0.264
N 2.336 -1.666 0.323
C 1.544 -1.186 -0.801
C 0.442 2.089 -0.351
N 1.106 2.020 -1.480
C 1.955 3.080 -1.514
C 2.845 3.221 -2.722
F 3.613 2.134 -2.867
F 2.117 3.341 -3.836
F 3.639 4.276 -2.632
N 2.002 3.936 -0.535
S 0.900 3.453 0.603
H -3.623 -1.390 3.203
H -4.351 -0.188 4.263
H -4.792 -0.241 2.560
H -3.182 1.643 3.025
H -2.025 0.504 3.658
H -1.937 -0.642 1.430
H -3.094 0.507 0.800
H -1.837 -0.181 -0.895
H -0.506 0.365 -1.907
H -0.197 -1.514 0.481
H -0.561 -3.301 -1.181
H -0.670 -2.088 -2.471
H 1.765 -2.342 -2.779
H 1.228 -3.374 0.769
H 2.990 -3.636 0.714
H 3.309 -1.452 0.144
H 1.936 -0.260 -1.208

Rotational constants (GHz): 0.265, 0.175, 0.118